Computed tautomeric equilibria (gas phase, 298.15 K, ±1.5 kJ/mol):

tautomer A: tautomer B, ΔH (A to B) (kJ/mol), ΔG (A to B) (kJ/mol)
- CC(O)=CON=O: CC(=O)CON=O, -32, -34
- C=C(O)CON=O: CC(=O)CON=O, -45, -47
- N#CC1=CCC(=O)C=C1: N#Cc1ccc(O)cc1, -84, -81
- C=C(O)OC1OC1Br: CC(=O)OC1OC1Br, -103, -106